Reaction thermochemistry (computed, isolated molecules, 298.15 K, ±0.5 to 1 kcal/mol)

reaction: type, reaction enthalpy (kcal/mol), ΔG (kcal/mol)
CC(OO)C(=O)O + CSC (dimethyl sulfide) = CC(O)C(=O)O (lactic acid) + CS(C)=O (dimethyl sulfoxide): oxidation of dimethyl sulfide by the hydroperoxide, -45.8, -45.9
CC(OO)C(=O)O + [H][H] (hydrogen) = CC(O)C(=O)O (lactic acid) + O (water): reduction of the hydroperoxide with hydrogen, -76.3, -79.0
CC(OO)C(=O)O + CN (methylamine) = CNC(=O)C(C)OO + O (water): condensation of the acid with methylamine, -6.9, -6.4
CC(OO)C(=O)O + ClCl (chlorine) = CC(Cl)(OO)C(=O)O + Cl (hydrogen chloride): chlorination of a saturated carbon, -27.8, -26.8
CC(OO)C(=O)O + C (methane) = CC(C)OO + O=CO (formic acid): exchange of groups with methane, 7.8, 5.3
CC(OO)C(=O)O + C (methane) = CC(=O)O (acetic acid) + CCOO: exchange of groups with methane, 4.3, 0.9
CC(OO)C(=O)O + ClCl (chlorine) = O=C(O)C(CCl)OO + Cl (hydrogen chloride): chlorination of a saturated carbon, -25.0, -24.3
CC(OO)C(=O)O = CCOO + O=C=O (carbon dioxide): loss of carbon dioxide, -4.8, -16.2
O=C(COS(=O)(=O)O)NCc1ccccc1 + O (water) = O=C(CO)NCc1ccccc1 + O=S(=O)(O)O: hydrolysis of the sulfonate or sulfate, 7.4, 4.0
O=C(COS(=O)(=O)O)NCc1ccccc1 + C (methane) = CC(=O)NCc1ccccc1 + COS(=O)(=O)O: exchange of groups with methane, 8.1, 2.9
O=C(COS(=O)(=O)O)NCc1ccccc1 + ClCl (chlorine) = O=C(COS(=O)(=O)O)NCc1cccc(Cl)c1 + Cl (hydrogen chloride): chlorination of the aromatic ring, -28.3, -27.7
O=C(COS(=O)(=O)O)NCc1ccccc1 + O[N+](=O)[O-] (nitric acid) = O=C(COS(=O)(=O)O)NCc1ccc([N+](=O)[O-])cc1 + O (water): nitration of the aromatic ring with nitric acid, -28.8, -27.3
O=C(COS(=O)(=O)O)NCc1ccccc1 + ClCl (chlorine) = O=C(NCc1ccccc1)C(Cl)OS(=O)(=O)O + Cl (hydrogen chloride): chlorination of a saturated carbon, -26.5, -25.4
O=C(COS(=O)(=O)O)NCc1ccccc1 + C (methane) = CNC(=O)COS(=O)(=O)O + Cc1ccccc1 (toluene): exchange of groups with methane, 4.3, -0.2
O=C(COS(=O)(=O)O)NCc1ccccc1 + ClCl (chlorine) = O=C(COS(=O)(=O)O)NC(Cl)c1ccccc1 + Cl (hydrogen chloride): chlorination of a saturated carbon, -27.7, -27.4
O=C(COS(=O)(=O)O)NCc1ccccc1 + O[N+](=O)[O-] (nitric acid) = O=C(COS(=O)(=O)O)NCc1cccc([N+](=O)[O-])c1 + O (water): nitration of the aromatic ring with nitric acid, -29.9, -28.1
C=CCSC=COC + ClCl (chlorine) = C=CCSC=COCCl + Cl (hydrogen chloride): chlorination of a saturated carbon, -29.8, -28.8
C=CCSC=COC + O (water) = C=CCSCC(O)OC: addition of water to the C=C bond, -15.2, -3.8
C=CCSC=COC + C (methane) = C=CC (propene) + COC=CSC: exchange of groups with methane, 5.8, 2.8
C=CCSC=COC + OO (hydrogen peroxide) = C=CCS(=O)C=COC + O (water): oxidation of the sulfur atom with hydrogen peroxide, -50.3, -49.0
C=CCSC=COC + Br (hydrogen bromide) = C=CCSC(Br)COC: addition of hydrogen bromide to the C=C bond, -9.6, 1.0
C=CCSC=COC + Br (hydrogen bromide) = C=CCSCC(Br)OC: addition of hydrogen bromide to the C=C bond, -16.0, -4.7
C=CCSC=COC + C=CC=C (1,3-butadiene) = COC=CSCC1CC=CCC1: Diels-Alder reaction with 1,3-butadiene, -39.5, -24.3
C=CCSC=COC + [H][H] (hydrogen) = C=CCSCCOC: hydrogenation of the C=C bond, -24.8, -16.4
Oc1nc(-c2ccccc2)co1 + ClCl (chlorine) = Oc1nc(-c2cccc(Cl)c2)co1 + Cl (hydrogen chloride): chlorination of the aromatic ring, -29.4, -28.9
Oc1nc(-c2ccccc2)co1 + O[N+](=O)[O-] (nitric acid) = O=[N+]([O-])c1cccc(-c2coc(O)n2)c1 + O (water): nitration of the aromatic ring with nitric acid, -30.6, -29.1
Oc1nc(-c2ccccc2)co1 + ClCl (chlorine) = Oc1nc(-c2ccccc2Cl)co1 + Cl (hydrogen chloride): chlorination of the aromatic ring, -28.6, -27.8
Oc1nc(-c2ccccc2)co1 + O[N+](=O)[O-] (nitric acid) = O=[N+]([O-])c1oc(O)nc1-c1ccccc1 + O (water): nitration of the aromatic ring with nitric acid, -21.6, -20.0
CS(=O)(=O)C(N)C(=O)NCc1ccccc1 + O (water) = CS(=O)(=O)C(N)C(=O)O + NCc1ccccc1 (aminomethylbenzene): hydrolysis of the C(=O)-N bond, 12.1, 9.6
CS(=O)(=O)C(N)C(=O)NCc1ccccc1 + ClCl (chlorine) = CS(=O)(=O)C(N)(Cl)C(=O)NCc1ccccc1 + Cl (hydrogen chloride): chlorination of a saturated carbon, -29.2, -27.9
CS(=O)(=O)C(N)C(=O)NCc1ccccc1 + C (methane) = CC(=O)NCc1ccccc1 + CS(=O)(=O)CN: exchange of groups with methane, 6.6, 2.2
CS(=O)(=O)C(N)C(=O)NCc1ccccc1 + ClCl (chlorine) = CS(=O)(=O)C(N)C(=O)NCc1ccc(Cl)cc1 + Cl (hydrogen chloride): chlorination of the aromatic ring, -30.5, -29.4
CS(=O)(=O)C(N)C(=O)NCc1ccccc1 + O[N+](=O)[O-] (nitric acid) = CS(=O)(=O)C(N)C(=O)NCc1ccccc1[N+](=O)[O-] + O (water): nitration of the aromatic ring with nitric acid, -30.3, -27.6
CS(=O)(=O)C(N)C(=O)NCc1ccccc1 + O[N+](=O)[O-] (nitric acid) = CS(=O)(=O)C(N)C(=O)NCc1ccc([N+](=O)[O-])cc1 + O (water): nitration of the aromatic ring with nitric acid, -29.6, -28.1
CS(=O)(=O)C(N)C(=O)NCc1ccccc1 + ClCl (chlorine) = CS(=O)(=O)C(N)C(=O)NC(Cl)c1ccccc1 + Cl (hydrogen chloride): chlorination of a saturated carbon, -28.7, -27.9
CS(=O)(=O)C(N)C(=O)NCc1ccccc1 + ClCl (chlorine) = CS(=O)(=O)C(N)C(=O)NCc1cccc(Cl)c1 + Cl (hydrogen chloride): chlorination of the aromatic ring, -28.7, -28.0
C#CC=CCC(C)C + Cl (hydrogen chloride) = C#CCC(Cl)CC(C)C: addition of hydrogen chloride to the C=C bond, -12.0, -1.0
C#CC=CCC(C)C + O (water) = C#CCC(O)CC(C)C: addition of water to the C=C bond, -8.8, 2.6
C#CC=CCC(C)C + ClCl (chlorine) = C#CC=CC(Cl)C(C)C + Cl (hydrogen chloride): chlorination of a saturated carbon, -29.5, -29.1
C#CC=CCC(C)C + ClCl (chlorine) = C#CC=CCC(C)CCl + Cl (hydrogen chloride): chlorination of a saturated carbon, -28.6, -27.7
C#CC=CCC(C)C + Br (hydrogen bromide) = C#CCC(Br)CC(C)C: addition of hydrogen bromide to the C=C bond, -14.8, -3.8
C#CC=CCC(C)C + C (methane) = C#CC=CCC + CCC (propane): exchange of groups with methane, 4.9, 2.9
C#CC=CCC(C)C + Cl (hydrogen chloride) = C#CC(Cl)CCC(C)C: addition of hydrogen chloride to the C=C bond, -8.4, 2.2
C#CC=CCC(C)C + BrBr (bromine) = C#CC(Br)C(Br)CC(C)C: addition of bromine to the C=C bond, -21.5, -9.8